Electron affinities of radicals (calculated, isolated molecules, 298.15 K, machine-learned potential, ±0.02 eV)

{"radical": "[CH2]C(=O)NCSC(=O)CC1CO1", "anion": "[CH2-]C(=O)NCSC(=O)CC1CO1", "electron_affinity_ev": 2.038}
{"radical": "[CH2]C(=O)NCSC(=O)CB(O)O", "anion": "[CH2-]C(=O)NCSC(=O)CB(O)O", "electron_affinity_ev": 2.346}
{"radical": "[CH2]C(=O)CSC(=O)CS(C)=O", "anion": "[CH2-]C(=O)CSC(=O)CS(C)=O", "electron_affinity_ev": 2.500}
{"radical": "[CH2]C(=O)CSC(=O)C[N+](=O)[O-]", "anion": "[CH2-]C(=O)CSC(=O)C[N+](=O)[O-]", "electron_affinity_ev": 2.567}
{"radical": "CC(=O)[CH]SC(=O)C[N+](=O)[O-]", "anion": "CC(=O)[CH-]SC(=O)C[N+](=O)[O-]", "electron_affinity_ev": 2.635}
{"radical": "CC(=O)NCSC(=O)[CH]C1CO1", "anion": "CC(=O)NCSC(=O)[CH-]C1CO1", "electron_affinity_ev": 2.660}
{"radical": "CC(=O)[CH]SC(=O)CS(C)=O", "anion": "CC(=O)[CH-]SC(=O)CS(C)=O", "electron_affinity_ev": 2.828}
{"radical": "CC(=O)NCSC(=O)[CH]B(O)O", "anion": "CC(=O)NCSC(=O)[CH-]B(O)O", "electron_affinity_ev": 3.133}
{"radical": "CC(=O)CSC(=O)[CH]S(C)=O", "anion": "CC(=O)CSC(=O)[CH-]S(C)=O", "electron_affinity_ev": 3.175}
{"radical": "CC(=O)[N]CSC(=O)CC1CO1", "anion": "CC(=O)[N-]CSC(=O)CC1CO1", "electron_affinity_ev": 3.296}
{"radical": "CC(=O)[N]CSC(=O)CB(O)O", "anion": "CC(=O)[N-]CSC(=O)CB(O)O", "electron_affinity_ev": 3.650}
{"radical": "CC(=O)NCSC(=O)CB([O])O", "anion": "CC(=O)NCSC(=O)CB([O-])O", "electron_affinity_ev": 3.768}